## Computed conformers of CO[C@]12SCC[C@H](C)CC[C@H]1[C@@H](C)[C@@H](C)C[C@H]2C#N (isolated molecules, atoms numbered as in the SMILES, hydrogens last, machine-learned potential, ±0.4 kJ/mol)

conformer,shape,relative energy (kJ/mol)
1,C1-O2-C3-S4 -62°; O2 on C3 equatorial; S4 on C3 axial; C10 on C11 equatorial; C13 on C12 axial; C15 on C14 equatorial; C18 on C17 equatorial,0.00
2,C1-O2-C3-S4 -62°,1.49
3,C1-O2-C3-S4 -64°; O2 on C3 equatorial; S4 on C3 axial; C10 on C11 equatorial; C13 on C12 axial; C15 on C14 equatorial; C18 on C17 equatorial,4.98
4,C1-O2-C3-S4 -167°; O2 on C3 equatorial; S4 on C3 axial; C10 on C11 equatorial; C13 on C12 axial; C15 on C14 equatorial; C18 on C17 equatorial,10.91
5,C1-O2-C3-S4 -177°; O2 on C3 equatorial; S4 on C3 axial; C10 on C11 equatorial; C13 on C12 axial; C15 on C14 equatorial; C18 on C17 equatorial,13.11